Distorted molecules: calculated positions (Å) and forces (meV/Å, ±9); atoms in the order of the SMILES, hydrogens last

## F[C@@H]1C=C[C@@H](c2ccc(Cl)cc2)C=C1

Energy above the relaxed shape: 466 meV

| atom | x (Å) | y (Å) | z (Å) | Fx (meV/Å) | Fy (meV/Å) | Fz (meV/Å) |
| --- | --- | --- | --- | --- | --- | --- |
| F1 | 3.738 | -0.847 | -2.133 | 493 | -81 | -114 |
| C2 | 2.510 | -1.135 | -1.552 | -277 | -1670 | -569 |
| C3 | 1.491 | -0.366 | -2.247 | -2206 | 1729 | -734 |
| C4 | 0.648 | 0.517 | -1.642 | 1660 | -1412 | -546 |
| C5 | 0.678 | 0.803 | -0.189 | 1985 | -56 | 346 |
| C6 | -0.629 | 0.553 | 0.451 | 175 | -407 | -98 |
| C7 | -1.349 | 1.547 | 1.057 | 1586 | 2655 | -187 |
| C8 | -2.541 | 1.360 | 1.654 | -1762 | -729 | 175 |
| C9 | -3.074 | 0.067 | 1.583 | -886 | 343 | 1077 |
| Cl10 | -4.635 | -0.223 | 2.306 | 45 | 61 | -48 |
| C11 | -2.400 | -0.996 | 1.048 | 1060 | 690 | -852 |
| C12 | -1.154 | -0.700 | 0.439 | -1305 | -2328 | 456 |
| C13 | 1.832 | 0.014 | 0.499 | -2586 | 2198 | 1545 |
| C14 | 2.574 | -0.851 | -0.122 | 2378 | -1360 | 860 |
| H15 | 2.320 | -2.233 | -1.727 | 374 | 881 | 158 |
| H16 | 1.366 | -0.487 | -3.336 | 337 | -108 | 630 |
| H17 | -0.046 | 1.060 | -2.233 | -617 | 328 | -442 |
| H18 | 0.911 | 1.868 | -0.069 | 12 | -11 | 45 |
| H19 | -0.918 | 2.566 | 1.035 | -285 | -604 | 106 |
| H20 | -3.116 | 2.177 | 2.076 | 141 | -231 | 27 |
| H21 | -2.837 | -1.978 | 1.033 | 42 | -136 | 0 |
| H22 | -0.644 | -1.549 | -0.005 | 224 | 288 | -87 |
| H23 | 1.915 | 0.209 | 1.599 | 93 | -289 | -1152 |
| H24 | 3.385 | -1.351 | 0.453 | -681 | 245 | -597 |

## O=C(O)[C@H]1CCO1

Energy above the relaxed shape: 9090 meV

| atom | x (Å) | y (Å) | z (Å) | Fx (meV/Å) | Fy (meV/Å) | Fz (meV/Å) |
| --- | --- | --- | --- | --- | --- | --- |
| O1 | 1.396 | -2.155 | 0.308 | 158 | -17901 | 2253 |
| C2 | 1.545 | -1.115 | 0.146 | -9889 | 10912 | -5865 |
| O3 | 2.162 | -0.235 | 0.608 | 12980 | -1516 | 5526 |
| C4 | 0.204 | -0.351 | -0.534 | 159 | -1722 | -6059 |
| C5 | -1.415 | -0.311 | -0.068 | 12190 | 2059 | 10502 |
| C6 | -0.960 | 1.093 | -0.039 | -14285 | 6526 | 8231 |
| O7 | 0.150 | 1.128 | -0.451 | 12976 | -2085 | -6845 |
| H8 | 1.789 | 0.511 | 0.580 | -4362 | 9370 | -799 |
| H9 | 0.350 | -0.722 | -1.820 | -651 | 1160 | 3538 |
| H10 | -1.995 | -0.677 | -0.646 | -7420 | -4439 | -6922 |
| H11 | -1.203 | -0.775 | 1.037 | -1833 | 727 | -2656 |
| H12 | -0.653 | 1.620 | 1.159 | -2706 | -1230 | -1772 |
| H13 | -1.885 | 1.899 | -0.504 | 2682 | -1860 | 867 |